## Computed electron affinities of radicals (gas phase, 298.15 K, machine-learned potential, ±1.9 kJ/mol)

| radical | anion | electron affinity (kJ/mol) |
| --- | --- | --- |
| N#C[C](O)CC(F)F | N#C[C-](O)CC(F)F | 140 |
| N#CC([O])CC(F)F | N#CC([O-])CC(F)F | 322 |
| CC(C)CC([O])[SiH3] | CC(C)CC([O-])[SiH3] | 188 |
| [CH2]S(=O)(=O)C1CCC1S | [CH2-]S(=O)(=O)C1CCC1S | 238 |
| CS(=O)(=O)[C]1CCC1S | CS(=O)(=O)[C-]1CCC1S | 209 |
| CS(=O)(=O)C1CCC1[S] | CS(=O)(=O)C1CCC1[S-] | 269 |
| CC1NC([O])CCS1 | CC1NC([O-])CCS1 | 230 |
| [N-]=[N+]=CC=CC[NH] | [N-]=[N+]=CC=CC[NH-] | 102 |